**Enthalpies of isomers of C16H29FN2O2S (calculated, gas phase, 298.15 K, ±0.3 kcal/mol)**

isomer: relative enthalpy (kcal/mol)
CC[C@]12C[C@H](O)CS[C@H]1CC[C@H](O[C@H]1CCNCN1)[C@@H](F)C2: 0.0
CC[C@]12C[C@H](O)CS[C@@H]1CC[C@H](O[C@H]1CCNCN1)[C@H](F)C2: 4.6
CC[C@]12C[C@@H](O)CS[C@H]1CC[C@@H](O[C@H]1CCNCN1)[C@H](F)C2: 6.6
CC[C@]12C[C@H](O)CS[C@H]1CC[C@H](O[C@@H]1CCNCN1)[C@@H](F)C2: 9.5